**Calculated isomers (gas phase, 298.15 K, ±0.016 eV)**

C8H8FNS

isomer,enthalpy above the lowest of these (eV)
NC(=S)Cc1ccc(F)cc1,0.000
Fc1ccc(/C=N/CS)cc1,0.719
N#C[C@H](CCF)c1cccs1,0.690
FC/N=C/C=C/c1cccs1,1.174

C9H11N5O2S

isomer,enthalpy above the lowest of these (eV)
Cc1nn[nH]c1C[C@H](O)c1ncc(/C=N\O)s1,0.017
Cc1nn[nH]c1C[C@H](O)c1ncc(/C=N/O)s1,0.000